Calculated electron affinities of radicals (gas phase, 298.15 K, machine-learned potential, ±0.02 eV)

radical	anion	electron affinity (eV)
[C]#CN(CCO)C(=O)O	[C-]#CN(CCO)C(=O)O	3.550
C#CN(CC[O])C(=O)O	C#CN(CC[O-])C(=O)O	2.251
C#CN(CCO)C([O])=O	C#CN(CCO)C(=O)[O-]	4.256